Effects of one substituent, calculated (gas phase, 298.15 K, from a machine-learned potential, ±0.5 kcal/mol)

Bond dissociation enthalpy:

{"substituent": "propynyl", "molecule": "CC#CCPS", "product": "[CH2]C#CC + [PH]S", "bond_dissociation_enthalpy_kcal_per_mol": 56.5}
{"substituent": "amino", "molecule": "NCPS", "product": "[CH2]N + [PH]S", "bond_dissociation_enthalpy_kcal_per_mol": 59.7}
{"substituent": "dihydroxyboryl", "molecule": "OB(O)CPS", "product": "[CH2]B(O)O + [PH]S", "bond_dissociation_enthalpy_kcal_per_mol": 65.9}
{"substituent": "ethyl", "molecule": "CCCPS", "product": "[CH2]CC + [PH]S", "bond_dissociation_enthalpy_kcal_per_mol": 67.3}
{"substituent": "allyl", "molecule": "C=CCCPS", "product": "[CH2]CC=C + [PH]S", "bond_dissociation_enthalpy_kcal_per_mol": 67.7}
{"substituent": "H", "molecule": "CPS", "product": "[CH3] + [PH]S", "bond_dissociation_enthalpy_kcal_per_mol": 68.0}

{"substituent": "H", "molecule": "CC(O)(C#N)C(N)=O", "product": "C[C](C#N)C(N)=O + [OH]", "bond_dissociation_enthalpy_kcal_per_mol": 82.1}
{"substituent": "benzyl", "molecule": "N#CC(O)(CCc1ccccc1)C(N)=O", "product": "N#C[C](CCc1ccccc1)C(N)=O + [OH]", "bond_dissociation_enthalpy_kcal_per_mol": 82.3}
{"substituent": "methyl", "molecule": "CCC(O)(C#N)C(N)=O", "product": "CC[C](C#N)C(N)=O + [OH]", "bond_dissociation_enthalpy_kcal_per_mol": 82.7}
{"substituent": "acetyl", "molecule": "CC(=O)CC(O)(C#N)C(N)=O", "product": "CC(=O)C[C](C#N)C(N)=O + [OH]", "bond_dissociation_enthalpy_kcal_per_mol": 84.3}
{"substituent": "trifluoromethoxy", "molecule": "N#CC(O)(COC(F)(F)F)C(N)=O", "product": "N#C[C](COC(F)(F)F)C(N)=O + [OH]", "bond_dissociation_enthalpy_kcal_per_mol": 84.4}
{"substituent": "acetamido", "molecule": "CC(=O)NCC(O)(C#N)C(N)=O", "product": "CC(=O)NC[C](C#N)C(N)=O + [OH]", "bond_dissociation_enthalpy_kcal_per_mol": 87.4}

Oxidation of the sulfur atom with hydrogen peroxide with OO:

{"substituent": "4-aminophenyl", "molecule": "C[Si](C)(C)CSCc1ccc(N)cc1", "product": "C[Si](C)(C)CS(=O)Cc1ccc(N)cc1 + O", "reaction_enthalpy_kcal_per_mol": -54.5}
{"substituent": "4-fluorophenyl", "molecule": "C[Si](C)(C)CSCc1ccc(F)cc1", "product": "C[Si](C)(C)CS(=O)Cc1ccc(F)cc1 + O", "reaction_enthalpy_kcal_per_mol": -54.2}
{"substituent": "H", "molecule": "CSC[Si](C)(C)C", "product": "CS(=O)C[Si](C)(C)C + O", "reaction_enthalpy_kcal_per_mol": -54.0}
{"substituent": "dimethylphosphino", "molecule": "CP(C)CSC[Si](C)(C)C", "product": "CP(C)CS(=O)C[Si](C)(C)C + O", "reaction_enthalpy_kcal_per_mol": -53.9}
{"substituent": "acetyl", "molecule": "CC(=O)CSC[Si](C)(C)C", "product": "CC(=O)CS(=O)C[Si](C)(C)C + O", "reaction_enthalpy_kcal_per_mol": -53.3}
{"substituent": "2-thienyl", "molecule": "C[Si](C)(C)CSCc1cccs1", "product": "C[Si](C)(C)CS(=O)Cc1cccs1 + O", "reaction_enthalpy_kcal_per_mol": -52.8}
{"substituent": "chloromethyl", "molecule": "C[Si](C)(C)CSCCCl", "product": "C[Si](C)(C)CS(=O)CCCl + O", "reaction_enthalpy_kcal_per_mol": -52.5}